Electron affinities of radicals (computed, isolated molecules, 298.15 K, from a machine-learned potential, ±1.9 kJ/mol)

radical,anion,electron affinity (kJ/mol)
NCN1CCC([O])C1,NCN1CCC([O-])C1,204